## Calculated vibrations (isolated molecules, harmonic)

### CC(=O)O/C=C\OC[S@@](C)=O, C6H10O4S

Frequencies (harmonic, cm-1): 26, 50, 55, 95, 117, 134, 167, 186, 233, 264, 290, 344, 360, 404, 442, 524, 603, 643, 686, 740, 761, 772, 890, 905, 923, 948, 982, 1009, 1025, 1076, 1086, 1098, 1170, 1245, 1262, 1310, 1331, 1343, 1406, 1419, 1456, 1474, 1483, 1487, 1490, 1735, 1827, 3040, 3056, 3086, 3130, 3145, 3161, 3166, 3183, 3230, 3250
Zero-point energy: 101.1 kcal/mol
Entropy at 298.15 K (vibrations below 60 cm^-1 counted as 60): 471.8 J/(mol K)
Rotational constants (GHz): 1.383, 0.720, 0.533

### COC(=O)[C@@H](O)/C=C/C(N)=O, C6H9NO4

Frequencies (harmonic, cm-1): 39, 51, 63, 123, 140, 146, 154, 168, 211, 261, 308, 368, 411, 444, 462, 562, 595, 633, 705, 712, 807, 869, 920, 937, 988, 1011, 1037, 1090, 1175, 1186, 1221, 1236, 1250, 1306, 1313, 1357, 1389, 1443, 1484, 1498, 1507, 1628, 1712, 1762, 1791, 3016, 3072, 3158, 3186, 3191, 3192, 3614, 3737, 3756
Zero-point energy: 97.8 kcal/mol
Entropy at 298.15 K (vibrations below 60 cm^-1 counted as 60): 463.7 J/(mol K)
Rotational constants (GHz): 1.974, 0.536, 0.456

### CN(C)C[C@@H](O)[C@H](O)[C@H]1CO1, C7H15NO3

Frequencies (harmonic, cm-1): 54, 55, 92, 100, 130, 191, 235, 257, 264, 283, 324, 370, 391, 407, 464, 486, 492, 594, 628, 729, 840, 861, 889, 895, 950, 995, 1052, 1070, 1078, 1092, 1101, 1125, 1141, 1158, 1162, 1181, 1191, 1226, 1252, 1286, 1295, 1311, 1312, 1336, 1376, 1387, 1425, 1446, 1455, 1472, 1482, 1496, 1498, 1510, 1512, 1520, 1537, 2960, 2961, 2966, 3026, 3062, 3082, 3090, 3091, 3114, 3130, 3134, 3144, 3211, 3659, 3763
Zero-point energy: 142.7 kcal/mol
Entropy at 298.15 K (vibrations below 60 cm^-1 counted as 60): 456.2 J/(mol K)
Rotational constants (GHz): 2.344, 0.535, 0.493